Conformers (computed, isolated molecules, atoms numbered as in the SMILES, hydrogens last, ±0.4 kJ/mol)

CS(=O)(=O)COCOCc1ccc(N)cc1

conformer,shape,ΔE (kJ/mol)
1,C1-S2-C5-O6 62°; S2-C5-O6-C7 90°; C5-O6-C7-O8 74°; O6-C7-O8-C9 -129°; C7-O8-C9-C10 74°,0.0
2,C1-S2-C5-O6 -58°; S2-C5-O6-C7 -149°; C5-O6-C7-O8 58°; O6-C7-O8-C9 60°; C7-O8-C9-C10 53°,1.3
3,C1-S2-C5-O6 -62°; S2-C5-O6-C7 -92°; C5-O6-C7-O8 158°; O6-C7-O8-C9 -83°; C7-O8-C9-C10 87°,3.6
4,C1-S2-C5-O6 60°; S2-C5-O6-C7 -171°; C5-O6-C7-O8 -61°; O6-C7-O8-C9 -66°; C7-O8-C9-C10 104°,4.2
5,C1-S2-C5-O6 -61°; S2-C5-O6-C7 -92°; C5-O6-C7-O8 171°; O6-C7-O8-C9 -89°; C7-O8-C9-C10 76°,4.3

CS(=O)(=O)COCOCc1ccco1

conformer,shape,ΔE (kJ/mol)
1,C1-S2-C5-O6 93°; S2-C5-O6-C7 -89°; C5-O6-C7-O8 73°; O6-C7-O8-C9 69°; C7-O8-C9-C10 -175°,0.0
2,C1-S2-C5-O6 59°; S2-C5-O6-C7 81°; C5-O6-C7-O8 145°; O6-C7-O8-C9 -62°; C7-O8-C9-C10 -48°,6.3
3,C1-S2-C5-O6 -59°; S2-C5-O6-C7 -89°; C5-O6-C7-O8 -65°; O6-C7-O8-C9 159°; C7-O8-C9-C10 70°,10.3
4,C1-S2-C5-O6 -49°; S2-C5-O6-C7 -64°; C5-O6-C7-O8 106°; O6-C7-O8-C9 71°; C7-O8-C9-C10 -173°,12.9
5,C1-S2-C5-O6 59°; S2-C5-O6-C7 89°; C5-O6-C7-O8 64°; O6-C7-O8-C9 -159°; C7-O8-C9-C10 170°,12.9

CS(=O)(=O)COCOCc1cccs1

conformer,shape,ΔE (kJ/mol)
1,C1-S2-C5-O6 59°; S2-C5-O6-C7 91°; C5-O6-C7-O8 68°; O6-C7-O8-C9 64°; C7-O8-C9-C10 61°,0.0
2,C1-S2-C5-O6 57°; S2-C5-O6-C7 81°; C5-O6-C7-O8 53°; O6-C7-O8-C9 -114°; C7-O8-C9-C10 -65°,4.1
3,C1-S2-C5-O6 59°; S2-C5-O6-C7 81°; C5-O6-C7-O8 154°; O6-C7-O8-C9 66°; C7-O8-C9-C10 57°,10.1
4,C1-S2-C5-O6 58°; S2-C5-O6-C7 177°; C5-O6-C7-O8 64°; O6-C7-O8-C9 71°; C7-O8-C9-C10 -152°,10.4
5,C1-S2-C5-O6 -47°; S2-C5-O6-C7 -65°; C5-O6-C7-O8 94°; O6-C7-O8-C9 -152°; C7-O8-C9-C10 169°,10.5